Calculated binding of pairs of molecules (gas phase, best geometry found, against the relaxed molecules far apart, from a machine-learned potential, ±0.004 eV):

pair                          energy gained on contact (eV)
[SiH3][C@@H]1C=N1 with C1CO1  0.226
N#CC#CCF with C=C             0.106